# Vibrations of C=C[C@@H](O)OC/C=C/Br, C6H9BrO2, calculated (gas phase, harmonic)

Vibrational wavenumbers, cm⁻¹: 35, 41, 95, 119, 169, 211, 251, 315, 319, 380, 407, 522, 547, 591, 702, 735, 798, 924, 960, 964, 987, 1016, 1021, 1028, 1089, 1126, 1160, 1232, 1297, 1305, 1308, 1313, 1379, 1395, 1443, 1463, 1505, 1667, 1696, 3040, 3056, 3114, 3156, 3181, 3188, 3210, 3250, 3798
Zero-point energy: 89.4 kcal/mol
Entropy at 298.15 K (vibrations below 60 cm^-1 counted as 60): 430.5 J/(mol K)
Rotational constants (GHz): 2.579, 0.360, 0.342